Bonds broken and formed (calculated, gas phase, 298.15 K, bond dissociation enthalpies in kJ/mol, from a machine-learned potential, ±2 kJ/mol)

CC(C)c1ccc(C(F)(F)F)s1 + hydrogen bromide (Br) → CC(Br)c1ccc(C(F)(F)F)s1 + methane (C)
Broken: C-C in CC(C)c1ccc(C(F)(F)F)s1 310, Br-H in hydrogen bromide (Br) 365
Formed: C-Br in CC(Br)c1ccc(C(F)(F)F)s1 228, C-H in methane (C) 438
ΔH = 675 - 666 = 9 kJ/mol